One bond to hydrogen stretched or pressed: calculated positions (Å) and forces (eV/Å, ±0.009); atoms in the order of the SMILES, hydrogens last

molecule                   bond     relaxed length (Å)  length (Å)  force on H, away from its neighbour (eV/Å)  energy above the relaxed shape (eV)
C=C[C@H](N/C=C\CN)NC(C)=O  C7–H20   1.094               1.312       -3.700                                      0.502
C#CC[C@H](CC#N)OC(C)=O     C10–H20  1.088               0.957       6.420                                       0.368

C=C[C@H](N/C=C\CN)NC(C)=O

27
positions, forces
C -2.873 1.029 -0.919 0.005 0.008 0.001
C -1.982 0.719 0.018 -0.009 -0.009 0.015
C -0.518 0.563 -0.271 -0.009 0.004 -0.005
N -0.030 -0.656 0.343 -0.001 0.013 -0.018
C 1.214 -1.121 -0.070 -0.090 0.002 0.036
C 1.646 -2.380 0.090 0.136 -0.232 -0.060
C 0.819 -3.461 0.725 1.268 -2.756 -0.391
N -0.534 -3.507 0.145 0.319 -0.135 0.118
N 0.254 1.669 0.271 0.009 -0.021 0.031
C 0.487 2.804 -0.438 -0.006 0.025 -0.030
C 1.281 3.869 0.278 0.006 -0.014 -0.003
O 0.106 2.946 -1.588 0.005 -0.005 0.009
H -3.918 1.160 -0.679 -0.004 -0.005 -0.001
H -2.568 1.177 -1.946 -0.001 0.003 -0.010
H -2.278 0.590 1.054 0.004 0.004 -0.003
H -0.366 0.594 -1.352 0.003 -0.007 0.001
H -0.716 -1.403 0.375 0.005 0.019 -0.001
H 1.859 -0.370 -0.509 0.015 -0.006 0.006
H 2.650 -2.616 -0.229 -0.008 0.011 0.007
H 1.454 -4.605 0.625 -1.740 3.249 0.338
H 0.697 -3.255 1.792 0.093 -0.222 -0.036
H -1.072 -4.248 0.575 0.010 0.040 0.001
H -0.469 -3.722 -0.842 -0.003 0.020 -0.008
H 0.519 1.610 1.239 -0.005 0.004 -0.010
H 1.413 3.661 1.338 0.006 0.003 0.007
H 2.259 3.943 -0.193 0.000 0.002 0.002
H 0.776 4.822 0.153 -0.008 0.003 0.001

C#CC[C@H](CC#N)OC(C)=O

20
positions, forces
C -2.751 0.526 2.704 0.008 0.000 -0.002
C -1.663 0.253 2.264 -0.026 0.005 0.010
C -0.362 -0.065 1.685 0.020 -0.015 0.005
C -0.293 0.342 0.219 -0.006 0.023 0.017
C -1.304 -0.391 -0.658 -0.003 -0.001 -0.033
C -1.102 -1.839 -0.624 -0.009 0.014 0.003
N -0.925 -2.980 -0.579 0.008 -0.024 0.003
O 1.044 0.040 -0.194 0.027 -0.016 -0.009
C 1.474 0.667 -1.313 0.000 0.156 -0.031
C 2.876 0.261 -1.645 -0.174 6.019 1.046
O 0.793 1.438 -1.938 -0.010 -0.027 0.030
H -3.704 0.761 3.110 0.009 -0.003 -0.002
H 0.426 0.458 2.226 -0.010 -0.004 -0.006
H -0.164 -1.135 1.770 -0.002 0.004 0.001
H -0.466 1.411 0.110 -0.002 0.000 -0.009
H -1.217 -0.039 -1.683 0.002 0.000 0.011
H -2.308 -0.166 -0.302 -0.009 0.001 0.005
H 3.530 0.471 -0.802 -0.009 0.109 0.014
H 3.208 0.802 -2.524 -0.009 0.085 0.034
H 2.904 -0.682 -1.806 0.194 -6.325 -1.086